Conformers of C#C[C@@H]1C[C@@H](NO)C[C@H]2C[C@H](S)CO[C@H]2C1, calculated (gas phase, atoms numbered as in the SMILES, hydrogens last, from a machine-learned potential, ±0.4 kJ/mol)

| conformer | shape | relative energy (kJ/mol) |
| --- | --- | --- |
| 1 | C4-C5-N6-O7 -177°; C5-N6-O7-H23 123°; C10-C11-S12-H30 -57°; C8 on C9 axial; S12 on C11 equatorial; C16 on C15 equatorial | 0.00 |
| 2 | C4-C5-N6-O7 -178°; C5-N6-O7-H23 124°; C10-C11-S12-H30 -57°; C8 on C9 axial; S12 on C11 equatorial; C16 on C15 equatorial | 0.37 |
| 3 | C4-C5-N6-O7 -76°; C5-N6-O7-H23 126°; C10-C11-S12-H30 174°; C8 on C9 axial; S12 on C11 equatorial; C16 on C15 equatorial | 0.81 |
| 4 | C4-C5-N6-O7 -178°; C5-N6-O7-H23 123°; C10-C11-S12-H30 176°; C8 on C9 axial; S12 on C11 equatorial; C16 on C15 equatorial | 1.11 |
| 5 | C4-C5-N6-O7 -71°; C5-N6-O7-H23 126°; C10-C11-S12-H30 176°; C8 on C9 axial; S12 on C11 equatorial; C16 on C15 equatorial | 1.26 |